Computed reaction enthalpies from bond strengths (gas phase, 298.15 K, bond dissociation enthalpies in kJ/mol, ±1.9 kJ/mol):

NC1(C=NO)CC1 + N (ammonia) -> NN (hydrazine) + ON=CC1CC1; broken N-C in NC1(C=NO)CC1 358.5, N-H in N (ammonia) 448.6; formed N-N in NN (hydrazine) 273.5, C-H in ON=CC1CC1 405.1; ΔH 807.1 - 678.6 = 128.5 kJ/mol